**Calculated enthalpies of homolysis (isolated molecules, 298.15 K, machine-learned potential, ±2 kJ/mol)**

C#CCC(=O)c1cccc(CN)c1

bond,radicals formed,enthalpy of homolysis (kJ/mol)
C-C,[C]#C + [CH2]C(=O)c1cccc(CN)c1,493
C-C,C#C[CH2] + NCc1cccc([C]=O)c1,298
C-C,C#CC[C]=O + NCc1c[c]ccc1,414
C-C,C#CCC(=O)c1c[c]ccc1 + [CH2]N,400
C-N,C#CCC(=O)c1cccc([CH2])c1 + [NH2],308
C-H,[C]#CCC(=O)c1cccc(CN)c1 + [H],559
C-H,C#C[CH]C(=O)c1cccc(CN)c1 + [H],358
C-H,C#CCC(=O)c1[c]ccc(CN)c1 + [H],470
C-H,C#CCC(=O)c1c[c]cc(CN)c1 + [H],472
C-H,C#CCC(=O)c1cc[c]c(CN)c1 + [H],472
C-H,C#CCC(=O)c1cccc([CH]N)c1 + [H],335
N-H,C#CCC(=O)c1cccc(C[NH])c1 + [H],418
C-H,C#CCC(=O)c1[c]c(CN)ccc1 + [H],468

C#CCC(=O)c1cccc(CO)c1

bond,radicals formed,enthalpy of homolysis (kJ/mol)
C-C,[C]#C + [CH2]C(=O)c1cccc(CO)c1,493
C-C,C#C[CH2] + O=[C]c1cccc(CO)c1,299
C-C,C#CC[C]=O + OCc1c[c]ccc1,413
C-C,C#CCC(=O)c1c[c]ccc1 + [CH2]O,416
C-O,C#CCC(=O)c1cccc([CH2])c1 + [OH],341
C-H,[C]#CCC(=O)c1cccc(CO)c1 + [H],559
C-H,C#C[CH]C(=O)c1cccc(CO)c1 + [H],358
C-H,C#CCC(=O)c1[c]ccc(CO)c1 + [H],470
C-H,C#CCC(=O)c1c[c]cc(CO)c1 + [H],472
C-H,C#CCC(=O)c1cc[c]c(CO)c1 + [H],474
C-H,C#CCC(=O)c1cccc([CH]O)c1 + [H],348
O-H,C#CCC(=O)c1cccc(C[O])c1 + [H],440
C-H,C#CCC(=O)c1[c]c(CO)ccc1 + [H],471

C#CCC(=O)c1cccc(N(C)C)c1

bond,radicals formed,enthalpy of homolysis (kJ/mol)
C-C,[C]#C + [CH2]C(=O)c1cccc(N(C)C)c1,492
C-C,C#C[CH2] + CN(C)c1cccc([C]=O)c1,298
C-C,C#CC[C]=O + CN(C)c1c[c]ccc1,415
C-N,C#CCC(=O)c1c[c]ccc1 + C[N]C,399
C-N,C#CCC(=O)c1cccc([N]C)c1 + [CH3],296
C-H,[C]#CCC(=O)c1cccc(N(C)C)c1 + [H],559
C-H,C#C[CH]C(=O)c1cccc(N(C)C)c1 + [H],357
C-H,C#CCC(=O)c1[c]ccc(N(C)C)c1 + [H],474
C-H,C#CCC(=O)c1c[c]cc(N(C)C)c1 + [H],471
C-H,C#CCC(=O)c1cc[c]c(N(C)C)c1 + [H],466
C-H,C#CCC(=O)c1cccc(N([CH2])C)c1 + [H],377
C-H,C#CCC(=O)c1[c]c(N(C)C)ccc1 + [H],463

C#CCC(=O)c1cccc(NC(C)=O)c1

bond,radicals formed,enthalpy of homolysis (kJ/mol)
C-C,[C]#C + [CH2]C(=O)c1cccc(NC(C)=O)c1,492
C-C,C#C[CH2] + CC(=O)Nc1cccc([C]=O)c1,300
C-C,C#CC[C]=O + CC(=O)Nc1c[c]ccc1,415
C-N,C#CCC(=O)c1c[c]ccc1 + CC([NH])=O,461
C-N,C#CCC(=O)c1cccc([NH])c1 + C[C]=O,351
C-C,C#CCC(=O)c1cccc(N[C]=O)c1 + [CH3],369
C-H,[C]#CCC(=O)c1cccc(NC(C)=O)c1 + [H],559
C-H,C#C[CH]C(=O)c1cccc(NC(C)=O)c1 + [H],357
C-H,C#CCC(=O)c1[c]ccc(NC(C)=O)c1 + [H],473
C-H,C#CCC(=O)c1c[c]cc(NC(C)=O)c1 + [H],472
C-H,C#CCC(=O)c1cc[c]c(NC(C)=O)c1 + [H],475
N-H,C#CCC(=O)c1cccc([N]C(C)=O)c1 + [H],408
C-H,C#CCC(=O)c1cccc(NC([CH2])=O)c1 + [H],410
C-H,C#CCC(=O)c1[c]c(NC(C)=O)ccc1 + [H],469